# Bond dissociation enthalpy by substituent, computed (gas phase, 298.15 K, machine-learned potential, ±0.02 eV)

substituent: molecule; product; bond dissociation enthalpy (eV)
- ethyl: CCc1ccc(C2CC2)[nH]1; CCc1[c]cc(C2CC2)[nH]1 + [H]; 5.157
- benzyl: c1ccc(Cc2ccc(C3CC3)[nH]2)cc1; [c]1cc(C2CC2)[nH]c1Cc1ccccc1 + [H]; 5.164
- cyclopropyl: c1cc(C2CC2)[nH]c1C1CC1; [c]1cc(C2CC2)[nH]c1C1CC1 + [H]; 5.164
- allyl: C=CCc1ccc(C2CC2)[nH]1; C=CCc1[c]cc(C2CC2)[nH]1 + [H]; 5.165
- H: c1c[nH]c(C2CC2)c1; [c]1c[nH]c(C2CC2)c1 + [H]; 5.166
- dimethylamino: CN(C)c1ccc(C2CC2)[nH]1; CN(C)c1[c]cc(C2CC2)[nH]1 + [H]; 5.167
- mercapto: Sc1ccc(C2CC2)[nH]1; Sc1[c]cc(C2CC2)[nH]1 + [H]; 5.191
- acetamido: CC(=O)Nc1ccc(C2CC2)[nH]1; CC(=O)Nc1[c]cc(C2CC2)[nH]1 + [H]; 5.193
- methoxy: COc1ccc(C2CC2)[nH]1; COc1[c]cc(C2CC2)[nH]1 + [H]; 5.201
- carboxy: O=C(O)c1ccc(C2CC2)[nH]1; O=C(O)c1[c]cc(C2CC2)[nH]1 + [H]; 5.205
- bromo: Brc1ccc(C2CC2)[nH]1; Brc1[c]cc(C2CC2)[nH]1 + [H]; 5.220
- chloro: Clc1ccc(C2CC2)[nH]1; Clc1[c]cc(C2CC2)[nH]1 + [H]; 5.225
- acetoxy: CC(=O)Oc1ccc(C2CC2)[nH]1; CC(=O)Oc1[c]cc(C2CC2)[nH]1 + [H]; 5.230
- fluoro: Fc1ccc(C2CC2)[nH]1; Fc1[c]cc(C2CC2)[nH]1 + [H]; 5.249
- nitro: O=[N+]([O-])c1ccc(C2CC2)[nH]1; O=[N+]([O-])c1[c]cc(C2CC2)[nH]1 + [H]; 5.263